Conformers (computed, isolated molecules, atoms numbered as in the SMILES, hydrogens last, from a machine-learned potential, ±0.1 kcal/mol)

C[S@@](=O)[C@@H]1COC(=O)[C@@H]1N:

conformer,shape,ΔE (kcal/mol)
1,C1-S2-C4-C5 -161°; C7-C9-N10-H18 21°,0.00
2,C1-S2-C4-C5 -67°; C7-C9-N10-H18 -63°,1.52
3,C1-S2-C4-C5 -177°; C7-C9-N10-H18 -58°,1.80
4,C1-S2-C4-C5 68°; C7-C9-N10-H18 72°,2.33
5,C1-S2-C4-C5 62°; C7-C9-N10-H18 24°; hydrogen bond N10-H···O3 2.10 Å,2.45

C[S@@](=O)[C@H]1COC(=O)[C@@H]1N:

conformer,shape,ΔE (kcal/mol)
1,C1-S2-C4-C5 176°; C7-C9-N10-H18 65°,0.00
2,C1-S2-C4-C5 78°; C7-C9-N10-H18 171°,1.29
3,C1-S2-C4-C5 -58°; C7-C9-N10-H18 175°,2.32
4,C1-S2-C4-C5 78°; C7-C9-N10-H18 53°,3.36
5,C1-S2-C4-C5 74°; C7-C9-N10-H18 -167°,3.70

C[S@@](=O)[C@@H]1COC(=O)[C@H]1[N+](=O)[O-]:

conformer,shape,ΔE (kcal/mol)
1,C1-S2-C4-C5 -62°; C7-C9-N10-O11 82°,0.00
2,C1-S2-C4-C5 57°; C7-C9-N10-O11 -107°,0.40
3,C1-S2-C4-C5 -172°; C7-C9-N10-O11 -115°,0.43
4,C1-S2-C4-C5 -165°; C7-C9-N10-O11 53°,0.89
5,C1-S2-C4-C5 -73°; C7-C9-N10-O11 74°,1.54

C[S@@](=O)[C@H]1COC(=O)[C@@H]1[N+](=O)[O-]:

conformer,shape,ΔE (kcal/mol)
1,C1-S2-C4-C5 -179°; C7-C9-N10-O11 102°,0.00
2,C1-S2-C4-C5 -59°; C7-C9-N10-O11 120°,1.90
3,C1-S2-C4-C5 83°; C7-C9-N10-O11 106°,2.79
4,C1-S2-C4-C5 72°; C7-C9-N10-O11 -79°,3.86
5,C1-S2-C4-C5 -75°; C7-C9-N10-O11 -69°,5.04

C[S@@](=O)[C@H]1COC(=O)[C@H]1[N+](=O)[O-]:

conformer,shape,ΔE (kcal/mol)
1,C1-S2-C4-C5 -54°; C7-C9-N10-O11 71°,0.00
2,C1-S2-C4-C5 57°; C7-C9-N10-O11 57°,1.20
3,C1-S2-C4-C5 -177°; C7-C9-N10-O11 35°,1.59
4,C1-S2-C4-C5 -58°; C7-C9-N10-O11 36°,2.16

C[S@@](=O)[C@@H]1COC(=O)[C@@H]1c1ccc(Cl)cc1:

conformer,shape,ΔE (kcal/mol)
1,C1-S2-C4-C5 -159°; C7-C9-C10-C11 -33°,0.00
2,C1-S2-C4-C5 -72°; C7-C9-C10-C11 -35°,1.67
3,C1-S2-C4-C5 -170°; C7-C9-C10-C11 134°,1.86
4,C1-S2-C4-C5 70°; C7-C9-C10-C11 176°,4.39